## Calculated effects of one substituent (isolated molecules, 298.15 K, ±2 kJ/mol)

### Bond dissociation enthalpy

substituent: molecule, product, bond dissociation enthalpy (kJ/mol)
chloro: CS(=O)(=O)c1ccc(Cl)nc1, CS(=O)(=O)c1c[c]c(Cl)nc1 + [H], 481.3
acetoxy: CC(=O)Oc1ccc(S(C)(=O)=O)cn1, CC(=O)Oc1[c]cc(S(C)(=O)=O)cn1 + [H], 478.0
ethyl: CCc1ccc(S(C)(=O)=O)cn1, CCc1[c]cc(S(C)(=O)=O)cn1 + [H], 473.9
cyano: CS(=O)(=O)c1ccc(C#N)nc1, CS(=O)(=O)c1c[c]c(C#N)nc1 + [H], 481.7
aminomethyl: CS(=O)(=O)c1ccc(CN)nc1, CS(=O)(=O)c1c[c]c(CN)nc1 + [H], 475.3
carboxy: CS(=O)(=O)c1ccc(C(=O)O)nc1, CS(=O)(=O)c1c[c]c(C(=O)O)nc1 + [H], 487.0
methyl: Cc1ccc(S(C)(=O)=O)cn1, Cc1[c]cc(S(C)(=O)=O)cn1 + [H], 473.8
trifluoromethyl: CS(=O)(=O)c1ccc(C(F)(F)F)nc1, CS(=O)(=O)c1c[c]c(C(F)(F)F)nc1 + [H], 481.3

ethyl: CCCC(CO)CC(C)=O, CCC[CH]CC(C)=O + [CH2]O, 360.9
formyl: CC(=O)CC(CO)CC=O, CC(=O)C[CH]CC=O + [CH2]O, 358.7
hydroxy: CC(=O)CC(CO)CO, CC(=O)C[CH]CO + [CH2]O, 368.1
acetyl: CC(=O)CC(CO)CC(C)=O, CC(=O)C[CH]CC(C)=O + [CH2]O, 361.0
H: CC(=O)CC(C)CO, C[CH]CC(C)=O + [CH2]O, 363.5
aminomethyl: CC(=O)CC(CO)CCN, CC(=O)C[CH]CCN + [CH2]O, 365.5
trifluoromethyl: CC(=O)CC(CO)CC(F)(F)F, CC(=O)C[CH]CC(F)(F)F + [CH2]O, 364.8

### Proton affinity

substituent: molecule, product, proton affinity (kJ/mol)
H: CC(=O)Cc1ccc(C#N)cc1, CC(=[OH+])Cc1ccc(C#N)cc1, 820.3
formyl: N#Cc1ccc(CC(=O)CC=O)cc1, N#Cc1ccc(CC(=[OH+])CC=O)cc1, 831.0
bromo: N#Cc1ccc(CC(=O)CBr)cc1, N#Cc1ccc(CC(=[OH+])CBr)cc1, 799.3
hydroxy: N#Cc1ccc(CC(=O)CO)cc1, N#Cc1ccc(CC(=[OH+])CO)cc1, 816.6
propargyl: C#CCCC(=O)Cc1ccc(C#N)cc1, C#CCCC(=[OH+])Cc1ccc(C#N)cc1, 836.6
chloromethyl: N#Cc1ccc(CC(=O)CCCl)cc1, N#Cc1ccc(CC(=[OH+])CCCl)cc1, 818.0